# Calculated reaction enthalpies from bond strengths (gas phase, 298.15 K, bond dissociation enthalpies in kJ/mol, ±2 kJ/mol)

CC(C)(C)CC(=O)F + hydrogen fluoride (F) → fluoromethane (CF) + CC(C)CC(=O)F
Broken: C-C in CC(C)(C)CC(=O)F 364, F-H in hydrogen fluoride (F) 570
Formed: C-F in fluoromethane (CF) 461, C-H in CC(C)CC(=O)F 409
ΔH = 934 - 870 = 64 kJ/mol